Calculated conformers of O=C([C@@H]1CNC[C@](F)(OC(F)(F)F)C1)[C@H]1CCCCO1 (gas phase, atoms numbered as in the SMILES, hydrogens last, ±0.1 kcal/mol):

conformer: shape | ΔE (kcal/mol)
- 1: O1-C2-C3-C4 91°; C6-C7-O9-C10 -167°; C7-O9-C10-F11 -46°; O1-C2-C15-C16 80°; C2 on C3 equatorial; F8 on C7 axial; O9 on C7 equatorial; C2 on C15 equatorial | 0.00
- 2: O1-C2-C3-C4 95°; C6-C7-O9-C10 43°; C7-O9-C10-F11 167°; O1-C2-C15-C16 78°; C2 on C3 equatorial; F8 on C7 axial; O9 on C7 equatorial; C2 on C15 equatorial | 0.31
- 3: O1-C2-C3-C4 14°; C6-C7-O9-C10 -168°; C7-O9-C10-F11 -45°; O1-C2-C15-C16 66°; C2 on C3 equatorial; F8 on C7 axial; O9 on C7 equatorial; C2 on C15 equatorial | 0.41
- 4: O1-C2-C3-C4 108°; C6-C7-O9-C10 82°; C7-O9-C10-F11 76°; O1-C2-C15-C16 41°; C2 on C3 equatorial; F8 on C7 axial; O9 on C7 equatorial; C2 on C15 equatorial | 1.21